# Calculated bonds broken and formed (isolated molecules, 298.15 K, bond dissociation enthalpies in kcal/mol, machine-learned potential, ±0.5 kcal/mol)

CC#CNC(N)=O + ClCl (chlorine) -> Cl (hydrogen chloride) + CC#CNC(=O)NCl; broken H-N in CC#CNC(N)=O 111.4, Cl-Cl in ClCl (chlorine) 57.8; formed H-Cl in Cl (hydrogen chloride) 103.0, N-Cl in CC#CNC(=O)NCl 61.3; ΔH 169.2 - 164.3 = 4.9 kcal/mol

CC1CCCCC1S + Cl (hydrogen chloride) -> CCl (chloromethane) + SC1CCCCC1 (mercaptocyclohexane); broken C-C in CC1CCCCC1S 88.5, Cl-H in Cl (hydrogen chloride) 103.0; formed C-Cl in CCl (chloromethane) 83.6, C-H in SC1CCCCC1 (mercaptocyclohexane) 98.8; ΔH 191.5 - 182.4 = 9.1 kcal/mol